Proton affinities (calculated, isolated molecules, 298.15 K, from a machine-learned potential, ±2 kJ/mol):

c1ccc(-c2cnccn2)cc1:

ion formed	atom	proton affinity (kJ/mol)
c1ccc(-c2cncc[nH+]2)cc1	N	911
c1ccc(-c2c[nH+]ccn2)cc1	N	903

CN1CCOC(CN)C1:

ion formed	atom	proton affinity (kJ/mol)
C[NH+]1CCOC(CN)C1	N	977
CN1CCOC(C[NH3+])C1	N	954